## Conformers, calculated (isolated molecules, atoms numbered as in the SMILES, hydrogens last, machine-learned potential, ±0.4 kJ/mol)

### COC(=O)[C@H]1C[C@@H](CN)C(=O)O1

conformer: shape | energy above the lowest (kJ/mol)
1: C1-O2-C3-O4 0°; O2-C3-C5-C6 -89°; C6-C7-C8-N9 60°; C7-C8-N9-H22 -165° | 0.0
2: C1-O2-C3-O4 -4°; O2-C3-C5-C6 -128°; C6-C7-C8-N9 56°; C7-C8-N9-H22 78° | 0.3
3: C1-O2-C3-O4 3°; O2-C3-C5-C6 67°; C6-C7-C8-N9 47°; C7-C8-N9-H22 -172° | 0.4
4: C1-O2-C3-O4 1°; O2-C3-C5-C6 80°; C6-C7-C8-N9 60°; C7-C8-N9-H22 77° | 1.4
5: C1-O2-C3-O4 1°; O2-C3-C5-C6 90°; C6-C7-C8-N9 -172°; C7-C8-N9-H22 178° | 3.4

### COC(=O)[C@H]1C[C@H](CN)OC1=O

1: C1-O2-C3-O4 -2°; O2-C3-C5-C6 156°; C6-C7-C8-N9 -58°; C7-C8-N9-H22 -70° | 0.0
2: C1-O2-C3-O4 -3°; O2-C3-C5-C6 159°; C6-C7-C8-N9 179°; C7-C8-N9-H22 63° | 3.6
3: C1-O2-C3-O4 2°; O2-C3-C5-C6 -60°; C6-C7-C8-N9 -58°; C7-C8-N9-H22 -70° | 4.3
4: C1-O2-C3-O4 -3°; O2-C3-C5-C6 159°; C6-C7-C8-N9 -60°; C7-C8-N9-H22 -55° | 5.2
5: C1-O2-C3-O4 -3°; O2-C3-C5-C6 160°; C6-C7-C8-N9 66°; C7-C8-N9-H22 -60° | 8.5

### COC(=O)[C@H]1C[C@@H](CN)OC1=O

1: C1-O2-C3-O4 -4°; O2-C3-C5-C6 151°; C6-C7-C8-N9 -179°; C7-C8-N9-H22 178° | 0.0
2: C1-O2-C3-O4 3°; O2-C3-C5-C6 -56°; C6-C7-C8-N9 56°; C7-C8-N9-H22 68° | 3.1
3: C1-O2-C3-O4 3°; O2-C3-C5-C6 -55°; C6-C7-C8-N9 -178°; C7-C8-N9-H22 -64° | 4.1
4: C1-O2-C3-O4 -4°; O2-C3-C5-C6 -178°; C6-C7-C8-N9 54°; C7-C8-N9-H22 -84°; hydrogen bond N9-H···O4 2.25 Å | 5.0
5: C1-O2-C3-O4 -3°; O2-C3-C5-C6 -141°; C6-C7-C8-N9 59°; C7-C8-N9-H22 80° | 5.1

### COC(=O)[C@H]1C[C@H](F)OC1=O

1: C1-O2-C3-O4 -3°; O2-C3-C5-C6 153° | 0.0
2: C1-O2-C3-O4 3°; O2-C3-C5-C6 -54° | 4.8
3: C1-O2-C3-O4 -3°; O2-C3-C5-C6 155° | 8.3
4: C1-O2-C3-O4 2°; O2-C3-C5-C6 -54° | 13.2

### COC(=O)[C@H]1C[C@H](NC(C)=O)OC1=O

1: C1-O2-C3-O4 -3°; O2-C3-C5-C6 153°; C6-C7-N8-C9 -55°; C7-N8-C9-C10 -168° | 0.0
2: C1-O2-C3-O4 3°; O2-C3-C5-C6 -58°; C6-C7-N8-C9 -55°; C7-N8-C9-C10 -170° | 5.7
3: C1-O2-C3-O4 -3°; O2-C3-C5-C6 156°; C6-C7-N8-C9 166°; C7-N8-C9-C10 -14° | 5.8
4: C1-O2-C3-O4 -3°; O2-C3-C5-C6 152°; C6-C7-N8-C9 79°; C7-N8-C9-C10 168° | 6.1